Computed tautomers (isolated molecules, 298.15 K, ±1.5 kJ/mol)

tautomer A	tautomer B	ΔH (A to B) (kJ/mol)	ΔG (A to B) (kJ/mol)	B at equilibrium (%)
C=CCCCC(N)=O	C=CCCCC(=N)O	51.2	51.2	<1
C=CCCCC(N)=O	C=CCCC=C(N)O	97.9	99.6	<1